Reaction thermochemistry (computed, isolated molecules, 298.15 K, ±2 kJ/mol)

reaction: ΔH (kJ/mol)
- CSC(Cl)C=NCCl + Cl -> CSCC=NCCl + ClCl: 109.5
- ClCN=CCSCCl + Cl -> CSCC=NCCl + ClCl: 113.9